## Calculated vibrations (gas phase, harmonic)

### NC[C@H]1CCCCS1, C6H13NS

Harmonic vibrations (cm^-1): 80, 125, 190, 205, 262, 303, 333, 390, 412, 465, 519, 650, 701, 815, 847, 872, 879, 922, 947, 980, 1044, 1063, 1084, 1103, 1116, 1151, 1166, 1199, 1260, 1279, 1303, 1316, 1336, 1378, 1388, 1392, 1394, 1403, 1470, 1478, 1486, 1493, 1499, 1670, 3002, 3015, 3018, 3031, 3034, 3037, 3064, 3075, 3081, 3083, 3106, 3498, 3581
Zero-point energy: 118.6 kcal/mol
Entropy at 298.15 K (vibrations below 60 cm^-1 counted as 60): 379.5 J/(mol K)
Rotational constants (GHz): 3.007, 1.242, 0.948

### COC(=O)C(C)(C)CCc1ccccc1, C13H18O2

Harmonic vibrations (cm^-1): 32, 50, 73, 81, 96, 160, 167, 194, 206, 236, 250, 263, 291, 336, 353, 370, 380, 410, 455, 495, 505, 568, 589, 628, 710, 753, 765, 785, 794, 858, 869, 911, 922, 955, 964, 986, 998, 1003, 1018, 1026, 1039, 1050, 1062, 1099, 1154, 1173, 1184, 1188, 1200, 1215, 1227, 1234, 1251, 1279, 1332, 1347, 1359, 1383, 1387, 1403, 1424, 1476, 1480, 1486, 1489, 1492, 1494, 1502, 1505, 1506, 1523, 1533, 1631, 1653, 1783, 3027, 3035, 3041, 3045, 3062, 3080, 3094, 3110, 3122, 3129, 3136, 3147, 3165, 3173, 3175, 3184, 3194, 3206
Zero-point energy: 178.9 kcal/mol
Entropy at 298.15 K (vibrations below 60 cm^-1 counted as 60): 511.8 J/(mol K)
Rotational constants (GHz): 0.987, 0.489, 0.436

### C/N=C/C=C/SC, C5H9NS

Harmonic vibrations (cm^-1): 38, 86, 104, 156, 184, 232, 254, 308, 352, 434, 572, 741, 805, 852, 958, 974, 985, 998, 1039, 1133, 1138, 1195, 1238, 1305, 1361, 1382, 1442, 1479, 1488, 1492, 1507, 1631, 1694, 2990, 2994, 3052, 3087, 3110, 3143, 3145, 3154, 3186
Zero-point energy: 82.1 kcal/mol
Entropy at 298.15 K (vibrations below 60 cm^-1 counted as 60): 393.7 J/(mol K)
Rotational constants (GHz): 11.511, 0.670, 0.640

### C/N=C/C=C\SC, C5H9NS

Harmonic vibrations (cm^-1): 22, 96, 108, 158, 202, 212, 239, 297, 467, 508, 618, 734, 740, 776, 953, 971, 979, 999, 1040, 1106, 1137, 1165, 1232, 1345, 1361, 1408, 1442, 1479, 1487, 1492, 1506, 1619, 1691, 2995, 3014, 3052, 3090, 3111, 3144, 3155, 3166, 3197
Zero-point energy: 82.2 kcal/mol
Entropy at 298.15 K (vibrations below 60 cm^-1 counted as 60): 390.9 J/(mol K)
Rotational constants (GHz): 7.481, 0.829, 0.758

### C/N=C\C=C\SC, C5H9NS

Harmonic vibrations (cm^-1): 13, 78, 108, 113, 150, 207, 216, 352, 383, 486, 636, 741, 796, 862, 931, 967, 975, 982, 1002, 1112, 1145, 1160, 1246, 1318, 1362, 1405, 1431, 1480, 1492, 1495, 1520, 1619, 1675, 3014, 3055, 3079, 3092, 3134, 3148, 3148, 3157, 3188
Zero-point energy: 82.2 kcal/mol
Entropy at 298.15 K (vibrations below 60 cm^-1 counted as 60): 398.3 J/(mol K)
Rotational constants (GHz): 8.619, 0.763, 0.707